**Computed reaction thermochemistry (isolated molecules, 298.15 K, ±3 kJ/mol)**

reaction                                                                                                     reaction enthalpy (kJ/mol)
COC(=O)CC(=O)NCc1ccc(Cl)cc1 + methane (C) = CNC(=O)CC(=O)OC + Cc1ccc(Cl)cc1                                  17
COC(=O)CC(=O)NCc1ccc(Cl)cc1 + methane (C) = CC(=O)NCc1ccc(Cl)cc1 + methyl acetate (COC(C)=O)                 11
COC(=O)CC(=O)NCc1ccc(Cl)cc1 + chlorine (ClCl) = COC(=O)CC(=O)NCc1ccc(Cl)cc1Cl + hydrogen chloride (Cl)       -124
COC(=O)CC(=O)NCc1ccc(Cl)cc1 + chlorine (ClCl) = COC(=O)CC(=O)NC(Cl)c1ccc(Cl)cc1 + hydrogen chloride (Cl)     -122
COC(=O)CNC(=O)CC#N + water (O) = methanol (CO) + N#CCC(=O)NCC(=O)O                                           22
COC(=O)CNC(=O)CC#N + water (O) = COC(=O)CNC(=O)CC(N)=O                                                       -87
COC(=O)CNC(=O)CC#N + water (O) = COC(=O)CN + N#CCC(=O)O                                                      38
COC(=O)CNC(=O)CC#N + methane (C) = CCC#N + COC(=O)CNC=O                                                      27
COC(=O)CNC(=O)CC(=O)O = COC(=O)CNC(C)=O + carbon dioxide (O=C=O)                                             -30
COC(=O)CNC(=O)CC(=O)O + methanol (CO) = COC(=O)CNC(=O)CC(=O)OC + water (O)                                   -18
COC(=O)CNC(=O)CC(=O)O + chlorine (ClCl) = COC(=O)CNC(=O)C(Cl)C(=O)O + hydrogen chloride (Cl)                 -91
COC(=O)CNC(=O)CC(=O)O + chlorine (ClCl) = O=C(O)CC(=O)NCC(=O)OCCl + hydrogen chloride (Cl)                   -113
COC(=O)CNC(=O)CC1CC1 + methane (C) = methylcyclopropane (CC1CC1) + COC(=O)CNC(C)=O                           13
COC(=O)CNC(=O)CC1CC1 + water (O) = methanol (CO) + O=C(O)CNC(=O)CC1CC1                                       22
COC(=O)CNC(=O)CC1CC1 + hydrogen ([H][H]) = COC(=O)CNC(=O)CC(C)C                                              -158
COC(=O)CNC(=O)CC1CC1 + hydrogen ([H][H]) = CCCCC(=O)NCC(=O)OC                                                -151
COC(=O)CNC(=O)CCN + chlorine (ClCl) = NCCC(=O)NCC(=O)OCCl + hydrogen chloride (Cl)                           -113
COC(=O)CNC(=O)CCN + water (O) = COC(=O)CN + NCCC(=O)O                                                        29
COC(=O)CNC(=O)CCN + water (O) = methanol (CO) + NCCC(=O)NCC(=O)O                                             20
COC(=O)CNC(=O)CCN + chlorine (ClCl) = COC(=O)C(Cl)NC(=O)CCN + hydrogen chloride (Cl)                         -110
COC(=O)CNC(=O)CCO = COC(=O)CNC(=O)CC=O + hydrogen ([H][H])                                                   90
COC(=O)CNC(=O)CCO + water (O) = methanol (CO) + O=C(O)CNC(=O)CCO                                             25
COC(=O)CNC(=O)CCO + water (O) = COC(=O)CN + O=C(O)CCO                                                        31
COC(=O)CNC(=O)CCO + chlorine (ClCl) = COC(=O)CNC(=O)C(Cl)CO + hydrogen chloride (Cl)                         -108
COC(=O)CNC(=O)CCc1ccccc1 + methane (C) = CCNC(=O)CCc1ccccc1 + methyl formate (COC=O)                         31
COC(=O)CNC(=O)CCc1ccccc1 + nitric acid (O[N+](=O)[O-]) = COC(=O)CNC(=O)CCc1ccc([N+](=O)[O-])cc1 + water (O)  -136
COC(=O)CNC(=O)CCc1ccccc1 + chlorine (ClCl) = COC(=O)CNC(=O)CCc1ccc(Cl)cc1 + hydrogen chloride (Cl)           -127
COC(=O)CNC(=O)CCc1ccccc1 + nitric acid (O[N+](=O)[O-]) = COC(=O)CNC(=O)CCc1ccccc1[N+](=O)[O-] + water (O)    -122
COC(=O)CNC(=O)CF + methane (C) = CCNC(=O)CF + methyl formate (COC=O)                                         35
COC(=O)CNC(=O)CF + methane (C) = CCF + COC(=O)CNC=O                                                          27
COC(=O)CNC(=O)CF + water (O) = methanol (CO) + O=C(O)CNC(=O)CF                                               22
COC(=O)CNC(=O)CF + chlorine (ClCl) = COC(=O)CNC(=O)C(F)Cl + hydrogen chloride (Cl)                           -113